Geometry (calculated, isolated molecules, Å, at the energy minimum)

N#CCC[C@@H](N)CN, C5H11N3

Rotational constants (GHz): 3.844, 1.034, 0.982

19
C5H11N3
H -1.874 1.399 -1.087
H 0.940 -0.904 1.842
C -2.342 -0.611 -1.362
H -0.965 1.190 1.169
H 0.279 0.843 -1.852
N 0.713 0.962 -0.946
C 1.314 -0.210 1.081
H 1.435 0.768 1.550
H 0.185 -1.060 -0.514
C 0.276 -0.081 -0.021
H 2.584 -1.572 0.235
H -1.405 -0.521 1.243
H 1.710 0.842 -1.090
C -1.076 0.280 0.578
N 2.602 -0.599 0.513
N -2.457 -1.532 -2.052
H 3.340 -0.503 1.196
H -3.106 0.770 -0.006
C -2.152 0.540 -0.477

C=C[C@@H](C#N)C[C@H](C=C)[N+](=O)[O-], C8H10N2O2

Rotational constants (GHz): 1.385, 0.564, 0.509

22
C8H10N2O2
H -1.062 0.703 2.834
H -2.865 0.686 2.422
C 0.229 0.384 -0.747
H 1.760 -3.479 -2.267
C 1.085 -1.249 0.889
O 0.781 3.499 0.328
O -0.730 3.036 -1.160
C 0.544 -2.014 -1.392
C -0.162 1.360 0.360
H 0.545 1.323 1.185
H 2.269 -2.915 -0.581
C -1.565 1.175 0.843
N -0.023 2.754 -0.203
H -2.347 1.312 0.106
C 0.198 -1.075 -0.266
H -0.463 0.493 -1.581
C 1.581 -2.845 -1.412
C -1.845 0.837 2.100
H -0.815 -1.297 0.082
H -0.132 -1.962 -2.237
H 1.231 0.622 -1.106
N 1.785 -1.349 1.803

Cc1cc(CCc2cccc3ccccc23)ccn1, C18H17N

Rotational constants (GHz): 0.552, 0.374, 0.295

36
C18H17N
H -0.254 1.837 -0.660
C 0.337 -1.100 -2.303
H 3.530 -0.008 -1.461
C 1.259 1.985 0.857
C -2.087 -0.694 -1.978
H 1.810 0.160 -3.250
C -0.723 -1.490 2.812
H 0.988 3.354 2.468
H 1.073 -1.801 -1.913
C 0.402 -1.549 0.675
H 1.376 -1.922 2.527
H -4.184 -0.272 -1.686
C -0.876 -1.022 -1.411
C 3.278 1.014 0.410
C -1.905 -1.177 2.195
C 2.857 0.560 -0.831
C -1.976 -1.029 0.787
H -2.808 -1.032 2.775
C 1.557 0.842 -1.246
H -0.119 1.983 2.480
H -0.679 -1.592 3.887
H -0.378 3.295 1.332
N 2.505 1.703 1.254
C 0.443 -1.680 2.039
C 0.385 2.707 1.838
H -4.081 -0.558 0.765
C -3.252 -0.528 -1.203
H 0.268 0.957 -2.943
H 1.312 -1.683 0.110
H -2.143 -0.556 -3.051
C 1.007 0.274 -2.521
C -0.802 -1.211 0.003
H 0.026 -1.481 -3.278
C -3.197 -0.689 0.156
C 0.764 1.590 -0.386
H 4.286 0.813 0.751

CN(C)[C@@H]1CC[C@@H](C(F)F)C1, C8H15F2N

Rotational constants (GHz): 2.281, 0.562, 0.477

26
C8H15F2N
N 1.281 1.286 0.344
F -0.534 -3.319 -1.738
C -0.845 0.305 1.224
H 2.562 0.360 -1.035
C 0.123 0.458 0.053
C 2.170 1.347 -0.805
C -1.711 -0.878 0.803
F -2.498 -3.127 -0.804
H 1.766 3.240 0.880
H -0.266 0.067 2.120
H 1.664 1.740 -1.701
H -0.472 -2.676 0.729
H 0.273 3.116 -0.072
H 3.010 2.000 -0.574
H 1.338 -1.271 0.376
H -1.434 1.198 1.423
H 0.815 -1.141 -1.296
H -1.658 -1.687 -1.886
C 0.500 -0.994 -0.264
H -2.477 -0.537 0.103
H -0.437 0.882 -0.804
C -1.376 -2.432 -1.140
C 0.878 2.634 0.712
H -2.229 -1.353 1.632
H 0.300 2.618 1.633
C -0.743 -1.839 0.086